Proton affinities of C#Cc1nc(Cc2ccccc2)c[nH]1, calculated (gas phase, 298.15 K, ±0.03 eV):

ion formed: atom, proton affinity (eV)
- C#Cc1[nH]cc(Cc2ccccc2)[nH+]1: N, 10.082